# Electron affinities of radicals (computed, isolated molecules, 298.15 K, ±0.5 kcal/mol)

radical	anion	electron affinity (kcal/mol)
COc1cc([NH])n[nH]1	COc1cc([NH-])n[nH]1	29.5
[CH2]S(=O)C=NCC(C)C	[CH2-]S(=O)C=NCC(C)C	48.2
COC1=CC(N)=N[N]1	COc1cc(N)n[n-]1	48.4
CS[CH]C(=O)ON=Cc1ccncc1	CS[CH-]C(=O)ON=Cc1ccncc1	50.7